A distorted molecule: computed positions (Å), relaxed positions (Å), forces (kcal/mol/Å, ±0.2) and work on the way back, half of force times distance (kcal/mol); atoms in the order of the SMILES, hydrogens last

# NC[C@H](Br)[C@@H]1CO1

{"atoms": ["N", "C", "C", "Br", "C", "C", "O", "H", "H", "H", "H", "H", "H", "H", "H"],
 "positions": [[-1.341, -0.202, -1.636], [-0.901, -0.913, -0.476], [0.618, -0.75, -0.064], [1.09, -2.155, 1.224], [1.074, 0.544, 0.385], [0.249, 1.313, 1.46], [0.294, 1.686, 0.052], [-0.833, -0.397, -2.502], [-0.963, 0.795, -1.545], [-1.132, -1.997, -0.6], [-1.516, -0.486, 0.356], [1.262, -1.015, -0.996], [2.105, 0.621, 0.438], [0.736, 1.941, 2.084], [-0.681, 0.83, 1.831]],
 "relaxed_positions": [[-1.296, -0.134, -1.631], [-0.891, -0.886, -0.457], [0.593, -0.768, -0.125], [1.097, -2.123, 1.201], [1.042, 0.555, 0.436], [0.264, 1.288, 1.427], [0.286, 1.712, 0.057], [-0.858, -0.5, -2.464], [-1.025, 0.835, -1.533], [-1.119, -1.939, -0.617], [-1.487, -0.566, 0.397], [1.186, -1.023, -1.001], [2.115, 0.711, 0.43], [0.778, 1.947, 2.113], [-0.683, 0.891, 1.767]],
 "forces": [[33.0, 71.1, -28.7], [8.3, -8.3, 30.7], [-10.1, -56.1, -76.6], [-0.5, 7.5, -0.6], [-63.3, 41.5, 72.7], [-17.0, -77.8, -78.8], [-0.2, -1.0, 9.3], [-4.1, -24.3, 7.3], [-29.0, -33.2, 8.4], [5.9, 19.7, 7.0], [10.4, -17.2, -10.0], [-26.2, 4.0, 33.2], [43.5, 17.0, -2.2], [33.4, 44.2, 40.3], [16.0, 12.9, -12.1]],
 "work": [[3.1], [0.2], [3.0], [0.1], [3.1], [2.1], [0.0], [1.4], [0.3], [0.6], [0.6], [0.9], [1.0], [1.4], [0.8]]}

Sum of the work: 18.6 kcal/mol. Energy above the relaxed shape: 19.0 kcal/mol